# Enthalpies of isomers (computed, gas phase, 298.15 K, ±0.9 kJ/mol)

## C7H10ClNO2

isomer: relative enthalpy (kJ/mol)
- NC(=O)[C@@H]1CC[C@H](C=O)[C@@H]1Cl: 9
- NC(=O)[C@@H]1CC[C@@H](C=O)[C@@H]1Cl: 4
- NC(=O)[C@@H]1CC[C@@H](C=O)[C@H]1Cl: 3
- NC(=O)[C@@H]1CC[C@H](C=O)[C@H]1Cl: 0

## C12H19NO6S3

- O=CCO[C@@]1(S)CCC[C@@](O[C@@H]2OCCCS2)([N+](=O)[O-])CS1: 12
- O=CCO[C@@]1(S)CCC[C@](O[C@H]2OCCCS2)([N+](=O)[O-])CS1: 6
- O=CCO[C@@]1(S)CCC[C@@](O[C@H]2OCCCS2)([N+](=O)[O-])CS1: 0

## C9H12F2OS

- C=C[C@@H](S/C=C/CC(C)=O)C(F)F: 5
- C=C[C@@H](S/C=C\CC(C)=O)C(F)F: 0

## C13H22N2O

- C1C[C@@H]2NCN[C@@H]3[C@H](CC4CC4)CO[C@@]23C1: 25
- C1C[C@@H]2NCN[C@@H]3[C@@H](CC4CC4)CO[C@@]23C1: 16
- C1C[C@@H]2NCN[C@@H]3[C@H](CC4CC4)CO[C@]23C1: 4
- C1C[C@@H]2NCN[C@H]3[C@@H](CC4CC4)CO[C@@]23C1: 0

## C8H16N2OS

- CN(C)[C@@]1(/C=N\O)CCCCS1: 13
- CN(C)[C@@]1(/C=N/O)CCCCS1: 0

## C9H17N

- NC[C@@H]1CC[C@@H](C2CC2)C1: 0
- NC[C@@H]1CC[C@H](C2CC2)C1: 0

## C11H18O

- C=C[C@@H](C[C@H](C=C)C1CC1)OC: 4
- C=C[C@H](C[C@H](C=C)C1CC1)OC: 0

## C9H10N2O2

- C/N=C\Cc1ccc([N+](=O)[O-])cc1: 19
- C/N=C/Cc1ccc([N+](=O)[O-])cc1: 0